Calculated reaction energies (gas phase, 298.15 K, from a machine-learned potential, ±0.7 kcal/mol)

reaction,type,ΔH (kcal/mol)
COC(=O)C1CCN(C)C1Cl + Cl ⇌ COC(=O)C1CCN(C)C1 + ClCl,reverse of the chlorination of a saturated carbon,36.2
CN1CCC(C(=O)O)C1 + CO ⇌ COC(=O)C1CCN(C)C1 + O,reverse of the hydrolysis of the C(=O)-O bond,-4.1